## Computed isomers (isolated molecules, 298.15 K)

### C14H15N3O2 (±1.2 kJ/mol)

isomer: ΔH relative to the lowest isomer listed (kJ/mol)
CCO[C@]1(/N=C\c2ccc3nnccc3c2)CCO1: 31
CCO[C@]1(/N=C/c2ccc3nnccc3c2)CCO1: 0

### C8H15NO2 (±2 kJ/mol)

C=C[C@H](OC)O/C=C/N(C)C: 245
CC(=O)C/C=C\OCN(C)C: 135
C=C(C)COC(=N)CCOC: 133
C=CCNC(=O)OCC(C)C: 0

### C12H22F3NO (±1.1 kJ/mol)

CC[C@H]1CC[C@@H](CCO)CC[C@@]1(N)C(F)(F)F: 13
CC[C@H]1CC[C@@H](CCO)CC[C@]1(N)C(F)(F)F: 7
CC[C@H]1CC[C@H](CCO)CC[C@]1(N)C(F)(F)F: 2
CC[C@H]1CC[C@H](CCO)CC[C@@]1(N)C(F)(F)F: 0

### C8H7Br (±0.8 kJ/mol)

Br/C=C\c1ccccc1: 5
Br/C=C/c1ccccc1: 0

### C15H18ClNO (±3 kJ/mol)

CC(=O)/C(=N/[C@H]1CC[C@H](Cl)C1)c1cccc(C)c1: 66
C[C@H]1[C@H](Cl)CC[C@@]1(/C=C/c1ccccc1)C(N)=O: 0

### C11H10O3 (±1 kJ/mol)

O=C(O)c1cccc(/C=C\[C@H]2CO2)c1: 9
O=C(O)c1cccc(/C=C/[C@H]2CO2)c1: 0

### C11H13NOS (±1 kJ/mol)

C=C(/C=C\[S@](C)=O)c1ccc(N)cc1: 18
C=C(/C=C/[S@](C)=O)c1ccc(N)cc1: 0

### C13H13NO (±3 kJ/mol)

c1ccc(Cc2ccc([C@H]3CO3)[nH]2)cc1: 134
C=C(C)c1ccc(Oc2ccccc2)[nH]1: 102
C=Cc1ccc(-c2ccc(OC)cc2)[nH]1: 96
CC(=O)c1cc2cccc(C3CC3)c2[nH]1: 42
CC(=O)c1cccc2cc(C3CC3)[nH]c12: 35
CC(=O)Cc1ccc(-c2ccccc2)[nH]1: 0